## Conformers, computed (isolated molecules, atoms numbered as in the SMILES, hydrogens last, ±0.4 kJ/mol)

### C1CC[C@H]2CCC[C@@H]3SCCC[C@@]23CC1

| conformer | shape | relative energy (kJ/mol) |
| --- | --- | --- |
| 1 | differs in other angles | 0.00 |
| 2 | differs in other angles | 14.09 |
| 3 | differs in other angles | 21.39 |

### C=CCC(=O)/C=C/Cc1ccccc1

| conformer | shape | relative energy (kJ/mol) |
| --- | --- | --- |
| 1 | C1-C2-C3-C4 -113°; C2-C3-C4-O5 -107°; C3-C4-C6-C7 178°; C6-C7-C8-C9 0°; C7-C8-C9-C10 91° | 0.00 |
| 2 | C1-C2-C3-C4 -115°; C2-C3-C4-O5 -109°; C3-C4-C6-C7 -179°; C6-C7-C8-C9 1°; C7-C8-C9-C10 -87° | 0.05 |
| 3 | C1-C2-C3-C4 -131°; C2-C3-C4-O5 -9°; C3-C4-C6-C7 -179°; C6-C7-C8-C9 -2°; C7-C8-C9-C10 -89° | 0.66 |
| 4 | C1-C2-C3-C4 120°; C2-C3-C4-O5 92°; C3-C4-C6-C7 -4°; C6-C7-C8-C9 -123°; C7-C8-C9-C10 -125° | 1.37 |
| 5 | C1-C2-C3-C4 128°; C2-C3-C4-O5 7°; C3-C4-C6-C7 -1°; C6-C7-C8-C9 119°; C7-C8-C9-C10 101° | 1.96 |